Conformers, computed (gas phase, atoms numbered as in the SMILES, hydrogens last, ±0.1 kcal/mol)

**COC/C=C/C=N/B(O)O**

conformer: shape | relative energy (kcal/mol)
- 1: C1-O2-C3-C4 70°; O2-C3-C4-C5 -126°; C4-C5-C6-N7 180°; C6-N7-B8-O9 166°; N7-B8-O9-H19 1° | 0.00
- 2: C1-O2-C3-C4 71°; O2-C3-C4-C5 -126°; C4-C5-C6-N7 -179°; C6-N7-B8-O9 93°; N7-B8-O9-H19 -2° | 1.33
- 3: C1-O2-C3-C4 69°; O2-C3-C4-C5 -126°; C4-C5-C6-N7 6°; C6-N7-B8-O9 161°; N7-B8-O9-H19 1° | 2.45
- 4: C1-O2-C3-C4 -70°; O2-C3-C4-C5 127°; C4-C5-C6-N7 -179°; C6-N7-B8-O9 -90°; N7-B8-O9-H19 -174° | 4.00

**COC/C=C/C=N\B(O)O**

- 1: C1-O2-C3-C4 82°; O2-C3-C4-C5 8°; C4-C5-C6-N7 180°; C6-N7-B8-O9 111°; N7-B8-O9-H19 0° | 0.00
- 2: C1-O2-C3-C4 70°; O2-C3-C4-C5 -129°; C4-C5-C6-N7 -180°; C6-N7-B8-O9 -73°; N7-B8-O9-H19 -172° | 0.14
- 3: C1-O2-C3-C4 -177°; O2-C3-C4-C5 -130°; C4-C5-C6-N7 -179°; C6-N7-B8-O9 -74°; N7-B8-O9-H19 -172° | 0.18